# Conformers (calculated, gas phase, atoms numbered as in the SMILES, hydrogens last, from a machine-learned potential, ±0.4 kJ/mol)

## NC(=O)CCBr

conformer,shape,energy above the lowest (kJ/mol)
1,H7-N1-C2-O3 9°; N1-C2-C4-C5 131°; C2-C4-C5-Br6 -69°,0.00
2,H7-N1-C2-O3 179°; N1-C2-C4-C5 -180°; C2-C4-C5-Br6 -180°,1.15
3,H7-N1-C2-O3 167°; N1-C2-C4-C5 -33°; C2-C4-C5-Br6 80°,4.71

12
NC(=O)CCBr conformer 1, 0.00 kJ/mol
N -0.7143 0.8922 -1.6178
C -0.6152 0.7491 -0.2705
O -0.7920 1.6672 0.5048
C -0.3229 -0.6547 0.2262
C 0.8142 -0.6397 1.2213
Br 2.4937 -0.2112 0.3309
H -0.8044 1.8279 -1.9720
H -0.3533 0.1863 -2.2301
H -1.2235 -0.9983 0.7401
H -0.1136 -1.3456 -0.5891
H 0.6662 0.1327 1.9677
H 0.9652 -1.6061 1.6884

12
NC(=O)CCBr conformer 2, 1.15 kJ/mol
N 1.9223 0.8448 -0.1684
C 0.8216 0.3656 0.4660
O 0.7262 0.3358 1.6773
C -0.2804 -0.1281 -0.4533
C -1.4555 -0.6289 0.3531
Br -2.8542 -1.2674 -0.8383
H 1.9961 0.8536 -1.1666
H 2.6889 1.1756 0.3875
H -0.5902 0.6828 -1.1140
H 0.1110 -0.9241 -1.0886
H -1.1872 -1.4637 0.9886
H -1.8985 0.1539 0.9566

12
NC(=O)CCBr conformer 3, 4.71 kJ/mol
N -0.4939 -1.5197 0.5141
C 0.7192 -0.9486 0.2990
O 1.7537 -1.5865 0.3133
C 0.7375 0.5448 0.0159
C -0.4398 1.1302 -0.7379
Br -1.9997 1.4519 0.3974
H -1.3102 -0.9600 0.6851
H -0.4963 -2.4824 0.8003
H 0.8776 1.0688 0.9622
H 1.6382 0.7114 -0.5747
H -0.1962 2.1071 -1.1393
H -0.7901 0.4831 -1.5353

## CC(=O)[C@@H]1C[C@@H](CO)CCC1=O

conformer,shape,energy above the lowest (kJ/mol)
1,C1-C2-C4-C5 -176°; C5-C6-C7-O8 -178°; C6-C7-O8-H22 69°,0.00
2,C1-C2-C4-C5 -175°; C5-C6-C7-O8 62°; C6-C7-O8-H22 -178°,0.22
3,C1-C2-C4-C5 -87°; C5-C6-C7-O8 -61°; C6-C7-O8-H22 -179°,2.42
4,C1-C2-C4-C5 -178°; C5-C6-C7-O8 -176°; C6-C7-O8-H22 -73°,3.18
5,C1-C2-C4-C5 180°; C5-C6-C7-O8 -65°; C6-C7-O8-H22 64°,4.36

## COCc1ncc2c(n1)N[C@@H]2C(F)F

conformer,shape,energy above the lowest (kJ/mol)
1,C1-O2-C3-C4 -73°; O2-C3-C4-N5 98°; N10-C11-C12-F13 73°,0.00
2,C1-O2-C3-C4 68°; O2-C3-C4-N5 -110°; N10-C11-C12-F13 -169°,0.10
3,C1-O2-C3-C4 177°; O2-C3-C4-N5 99°; N10-C11-C12-F13 -169°,1.29
4,C1-O2-C3-C4 -73°; O2-C3-C4-N5 -84°; N10-C11-C12-F13 -169°,1.57
5,C1-O2-C3-C4 -70°; O2-C3-C4-N5 106°; N10-C11-C12-F13 -175°,3.18

## O=C(c1ccc2cncnc2c1)c1cc2c(c3nnsc13)CCC2

conformer,shape,energy above the lowest (kJ/mol)
1,O1-C2-C3-C4 -38°; O1-C2-C13-C14 167°,0.00
2,O1-C2-C3-C4 132°; O1-C2-C13-C14 168°,4.48
3,O1-C2-C3-C4 -31°; O1-C2-C13-C14 -32°,11.29

## CNc1nnn(C(=O)Nc2nc(N(CO)C(C)=O)ns2)n1

conformer,shape,energy above the lowest (kJ/mol)
1,C1-N2-C3-N4 168°; N5-N6-C7-O8 0°; N6-C7-N9-C10 -180°; C7-N9-C10-N11 180°; N11-C12-N13-C14 -147°; hydrogen bond O15-H···O18 2.19 Å,0.00
2,C1-N2-C3-N4 167°; N5-N6-C7-O8 0°; N6-C7-N9-C10 -180°; C7-N9-C10-N11 180°; N11-C12-N13-C14 -160°; hydrogen bond O15-H···N19 2.20 Å,1.23
3,C1-N2-C3-N4 -168°; N5-N6-C7-O8 178°; N6-C7-N9-C10 179°; C7-N9-C10-N11 180°; N11-C12-N13-C14 17°; hydrogen bond O15-H···N11 2.22 Å,2.56
4,C1-N2-C3-N4 -167°; N5-N6-C7-O8 180°; N6-C7-N9-C10 -179°; C7-N9-C10-N11 -180°; N11-C12-N13-C14 152°; hydrogen bond O15-H···N19 2.29 Å,8.51
5,C1-N2-C3-N4 168°; N5-N6-C7-O8 1°; N6-C7-N9-C10 180°; C7-N9-C10-N11 -180°; N11-C12-N13-C14 -32°; hydrogen bond O15-H···N11 2.27 Å,15.60

## N#Cc1cc2nsnc2c(S(=O)(=O)CS(N)(=O)=O)c1O

conformer,shape,energy above the lowest (kJ/mol)
1,C9-C10-S11-O12 -172°; C10-S11-C14-S15 -71°; S11-C14-S15-N16 -68°; C14-S15-N16-H24 -76°; C10-C19-O20-H26 -2°; hydrogen bond N16-H···O12 2.27 Å; hydrogen bond O20-H···O12 1.74 Å,0.00
2,C9-C10-S11-O12 31°; C10-S11-C14-S15 61°; S11-C14-S15-N16 49°; C14-S15-N16-H24 -65°; C10-C19-O20-H26 8°; hydrogen bond N16-H···N8 2.14 Å; hydrogen bond O20-H···O13 1.72 Å,1.17
3,C9-C10-S11-O12 172°; C10-S11-C14-S15 71°; S11-C14-S15-N16 73°; C14-S15-N16-H24 134°; C10-C19-O20-H26 2°; hydrogen bond O20-H···O12 1.72 Å,2.79
4,C9-C10-S11-O12 176°; C10-S11-C14-S15 44°; S11-C14-S15-N16 162°; C14-S15-N16-H24 -112°; C10-C19-O20-H26 3°; hydrogen bond O20-H···O12 1.73 Å,10.39
5,C9-C10-S11-O12 -53°; C10-S11-C14-S15 -163°; S11-C14-S15-N16 72°; C14-S15-N16-H24 -89°; C10-C19-O20-H26 0°; hydrogen bond O20-H···O13 1.70 Å,16.31